Distorted molecules, calculated positions (Å) and forces (eV/Å, ±0.009). Atoms in the order of the SMILES, hydrogens last

C=C[C@H]1C(=O)NC(=O)[C@H]1N(C)C:

Energy above the relaxed shape: 1.402 eV

atom x y z Fx Fy Fz
C1 -1.985 -1.578 2.079 -0.157 -1.999 1.762
C2 -1.529 -0.903 1.057 -1.535 1.494 0.376
C3 -0.367 -1.217 0.326 4.281 -1.697 -1.790
C4 -0.534 -1.687 -1.152 1.402 1.784 0.923
O5 -1.449 -2.219 -1.702 -0.086 -0.277 -0.099
N6 0.673 -1.268 -1.782 -1.728 -1.795 -1.092
C7 1.566 -0.493 -1.118 -2.646 -0.197 1.340
O8 2.544 -0.026 -1.586 2.084 0.781 -0.515
C9 0.867 -0.182 0.221 -1.435 0.985 0.196
N10 0.392 1.251 0.237 -2.684 -6.333 1.541
C11 1.343 2.102 0.637 2.421 5.412 -0.684
C12 -0.458 1.534 -0.835 3.067 5.425 -1.762
H13 -1.488 -2.500 2.458 -0.198 0.801 -0.463
H14 -2.885 -1.340 2.632 0.006 0.299 -0.250
H15 -2.063 -0.029 0.749 -0.345 0.450 -0.129
H16 0.151 -2.108 0.777 -0.583 0.481 -0.200
H17 0.765 -1.528 -2.746 0.371 0.062 -0.326
H18 1.558 -0.315 1.037 0.088 0.017 0.359
H19 0.914 3.193 0.781 0.721 -2.009 -0.308
H20 1.882 1.879 1.535 -0.223 -0.611 0.758
H21 2.140 2.171 -0.134 0.045 0.514 0.115
H22 -0.846 2.579 -0.664 -0.148 -1.039 -0.037
H23 0.208 1.744 -1.752 -0.961 -0.572 0.400
H24 -1.225 0.915 -1.100 -1.757 -1.974 -0.117

CS(=O)(=O)[C@H]1N[C@@H]1[SiH3]:

Energy above the relaxed shape: 0.477 eV

atom x y z Fx Fy Fz
C1 -2.727 0.253 0.392 -0.114 -0.008 -0.225
S2 -1.218 1.047 -0.058 -0.019 0.716 -5.047
O3 -1.004 2.144 0.836 0.009 0.167 -0.028
O4 -1.233 1.276 -1.622 0.053 -0.948 5.518
C5 0.001 -0.185 0.270 0.054 -0.044 -0.258
N6 0.271 -1.171 -0.763 0.048 0.002 0.052
C7 1.251 -0.076 -0.524 0.004 -0.007 -0.038
Si8 2.876 -0.614 0.218 0.026 -0.007 -0.005
H9 -3.518 0.966 0.172 0.005 -0.010 -0.006
H10 -2.705 0.028 1.454 0.074 0.024 0.024
H11 -2.848 -0.647 -0.205 0.005 0.018 -0.006
H12 0.008 -0.527 1.297 -0.067 0.050 0.021
H13 -0.268 -0.925 -1.590 -0.033 0.052 -0.026
H14 1.237 0.722 -1.259 -0.029 -0.003 0.003
H15 3.574 0.555 0.785 -0.001 -0.001 0.004
H16 2.582 -1.592 1.280 -0.005 -0.002 0.006
H17 3.716 -1.230 -0.824 -0.012 0.003 0.008